Calculated positions (Å) and forces (eV/Å, ±0.009), distorted molecules. Atoms in the order of the SMILES, hydrogens last

**Clc1ccc(-c2ncccc2[C@H]2CO2)cc1**

Energy above the relaxed shape: 2.080 eV

Positions:
Cl1 0.839 4.156 3.410
C2 0.715 2.646 2.446
C3 1.131 1.401 2.952
C4 1.072 0.381 2.153
C5 0.595 0.372 0.795
C6 0.516 -0.785 0.010
N7 1.586 -1.551 0.144
C8 1.617 -2.739 -0.576
C9 0.676 -3.114 -1.581
C10 -0.460 -2.236 -1.637
C11 -0.529 -1.000 -0.865
C12 -1.760 -0.244 -0.924
C13 -2.178 0.422 -2.263
O14 -2.809 -0.769 -1.679
C15 0.140 1.670 0.277
C16 0.284 2.800 1.128
H17 1.480 1.444 3.936
H18 1.412 -0.588 2.535
H19 2.480 -3.391 -0.461
H20 0.744 -3.999 -2.100
H21 -1.302 -2.518 -2.331
H22 -2.068 0.222 -0.069
H23 -1.570 0.189 -3.072
H24 -2.800 1.237 -2.161
H25 -0.127 1.722 -0.623
H26 0.039 3.819 0.694

Forces:
Cl1 -0.035 -1.274 -0.460
C2 -0.036 1.364 -0.636
C3 -0.708 5.073 0.975
C4 -0.012 -5.285 -3.213
C5 -1.050 5.550 2.057
C6 0.543 -0.557 -0.762
N7 0.509 -3.691 -1.156
C8 -0.204 1.038 -0.744
C9 -1.088 4.265 3.283
C10 0.254 0.025 -0.579
C11 0.234 -4.114 -1.701
C12 -0.171 0.735 -3.360
C13 0.166 -2.811 3.653
O14 -0.123 0.026 -0.734
C15 3.667 -2.165 9.040
C16 -0.633 0.449 -1.107
H17 0.526 -0.630 1.288
H18 -0.125 0.278 -0.249
H19 0.007 0.382 0.380
H20 0.117 -1.696 -1.104
H21 0.902 0.600 0.949
H22 -0.660 1.271 2.154
H23 0.789 0.011 -1.428
H24 -0.948 1.753 -0.355
H25 -2.236 0.749 -7.059
H26 0.316 -1.345 0.867

**N#Cc1ccc(C[C@H](CC=O)C2CC2)cc1**

Energy above the relaxed shape: 0.387 eV

Positions:
N1 -4.550 0.476 4.015
C2 -3.769 0.177 3.214
C3 -2.796 -0.189 2.226
C4 -2.991 0.167 0.889
C5 -2.042 -0.185 -0.059
C6 -0.893 -0.893 0.304
C7 0.138 -1.211 -0.739
C8 0.995 0.010 -1.110
C9 1.784 -0.262 -2.384
C10 0.950 -0.284 -3.635
O11 -0.230 -0.027 -3.673
C12 1.918 0.409 0.013
C13 1.431 1.321 1.101
C14 2.418 1.824 0.082
C15 -0.718 -1.249 1.640
C16 -1.658 -0.903 2.600
H17 -3.771 0.648 0.639
H18 -2.188 0.089 -1.095
H19 0.796 -2.009 -0.384
H20 -0.366 -1.574 -1.635
H21 0.319 0.847 -1.312
H22 2.551 0.506 -2.534
H23 2.329 -1.211 -2.324
H24 1.491 -0.539 -4.562
H25 2.623 -0.358 0.314
H26 0.413 1.675 1.032
H27 1.784 1.149 2.107
H28 2.052 2.514 -0.665
H29 3.435 1.995 0.400
H30 0.167 -1.798 1.932
H31 -1.517 -1.179 3.635

Forces:
N1 -0.017 0.001 0.011
C2 0.029 -0.006 -0.028
C3 0.067 -0.042 0.002
C4 5.398 -3.310 1.724
C5 0.083 -0.067 0.095
C6 -0.010 -0.004 0.017
C7 0.008 -0.015 -0.018
C8 -0.005 0.020 0.002
C9 0.004 -0.005 -0.005
C10 -0.012 0.006 0.029
O11 -0.002 0.000 -0.005
C12 -0.007 -0.008 -0.004
C13 0.026 0.001 -0.019
C14 -0.015 0.003 0.005
C15 -0.026 0.018 -0.041
C16 0.010 -0.007 0.016
H17 -5.547 3.415 -1.786
H18 -0.014 0.013 -0.020
H19 0.002 0.001 0.005
H20 0.002 0.003 0.005
H21 -0.001 -0.007 0.001
H22 0.000 -0.002 -0.002
H23 -0.001 0.007 0.001
H24 0.014 -0.006 -0.018
H25 0.005 -0.006 0.002
H26 -0.011 0.005 -0.003
H27 -0.004 0.003 0.004
H28 0.002 -0.006 0.005
H29 0.009 0.003 0.004
H30 0.006 -0.004 0.005
H31 0.007 -0.008 0.017